**Calculated vibrations of N[C@H](CO)C(=O)OCO, C4H9NO4 (isolated molecules, harmonic)**

Harmonic vibrations (cm^-1): 47, 77, 114, 154, 186, 223, 247, 318, 363, 380, 497, 533, 561, 594, 701, 788, 873, 912, 947, 982, 1035, 1077, 1105, 1137, 1169, 1187, 1225, 1299, 1305, 1317, 1382, 1417, 1434, 1446, 1463, 1520, 1522, 1672, 1772, 2988, 3078, 3092, 3124, 3181, 3506, 3595, 3745, 3802
Zero-point energy: 4.035 eV
Entropy at 298.15 K (vibrations below 60 cm^-1 counted as 60): 407.7 J/(mol K)
Rotational constants (GHz): 3.707, 0.854, 0.744